Computed conformers (isolated molecules, atoms numbered as in the SMILES, hydrogens last, ±0.4 kJ/mol)

CC(C)(C)/C=N\OC(=O)Cc1ccc(C#N)cc1:

{"conformer": "1", "shape": "C1-C2-C5-N6 -61°; C5-N6-O7-C8 -172°; N6-O7-C8-O9 -177°; O7-C8-C10-C11 76°; C8-C10-C11-C12 -122°", "relative_energy_kj_per_mol": 0.00}
{"conformer": "2", "shape": "C1-C2-C5-N6 63°; C5-N6-O7-C8 167°; N6-O7-C8-O9 -4°; O7-C8-C10-C11 44°; C8-C10-C11-C12 72°", "relative_energy_kj_per_mol": 0.07}
{"conformer": "3", "shape": "C1-C2-C5-N6 62°; C5-N6-O7-C8 -170°; N6-O7-C8-O9 3°; O7-C8-C10-C11 -44°; C8-C10-C11-C12 108°", "relative_energy_kj_per_mol": 0.15}
{"conformer": "4", "shape": "C1-C2-C5-N6 -59°; C5-N6-O7-C8 166°; N6-O7-C8-O9 176°; O7-C8-C10-C11 -72°; C8-C10-C11-C12 124°", "relative_energy_kj_per_mol": 0.15}
{"conformer": "5", "shape": "C1-C2-C5-N6 64°; C5-N6-O7-C8 156°; N6-O7-C8-O9 174°; O7-C8-C10-C11 -67°; C8-C10-C11-C12 130°", "relative_energy_kj_per_mol": 0.79}

CC(=O)[C@@](O)(C=O)[C@@H](CCO)NC#Cc1cnnc(C(F)(F)F)c1:

{"conformer": "1", "shape": "C1-C2-C4-O5 -12°; C2-C4-O5-H28 114°; C2-C4-C6-O7 -114°; C2-C4-C8-C9 59°; C4-C8-C9-C10 57°; hydrogen bond O5-H···O7 1.97 Å; hydrogen bond N12-H···O11 2.12 Å", "relative_energy_kj_per_mol": 0.00}
{"conformer": "2", "shape": "C1-C2-C4-O5 -4°; C2-C4-O5-H28 113°; C2-C4-C6-O7 -119°; C2-C4-C8-C9 61°; C4-C8-C9-C10 -177°; hydrogen bond O5-H···O7 1.98 Å; hydrogen bond O11-H···N12 2.19 Å", "relative_energy_kj_per_mol": 0.02}
{"conformer": "3", "shape": "C1-C2-C4-O5 -177°; C2-C4-O5-H28 -3°; C2-C4-C6-O7 93°; C2-C4-C8-C9 171°; C4-C8-C9-C10 -167°; hydrogen bond O5-H···O3 1.87 Å; hydrogen bond N12-H···O7 2.19 Å", "relative_energy_kj_per_mol": 6.78}
{"conformer": "4", "shape": "C1-C2-C4-O5 172°; C2-C4-O5-H28 13°; C2-C4-C6-O7 -107°; C2-C4-C8-C9 57°; C4-C8-C9-C10 -162°; hydrogen bond O5-H···O3 1.99 Å", "relative_energy_kj_per_mol": 10.08}
{"conformer": "5", "shape": "C1-C2-C4-O5 -69°; C2-C4-O5-H28 -86°; C2-C4-C6-O7 34°; C2-C4-C8-C9 -60°; C4-C8-C9-C10 -169°; hydrogen bond O5-H···N12 2.16 Å; hydrogen bond N12-H···O3 2.20 Å", "relative_energy_kj_per_mol": 11.23}

CC(=O)[C@@](O)(C=O)[C@H](CCO)NC#Cc1cnnc(C(F)(F)F)c1:

{"conformer": "1", "shape": "C1-C2-C4-O5 178°; C2-C4-O5-H28 -1°; C2-C4-C6-O7 82°; C2-C4-C8-C9 172°; C4-C8-C9-C10 -174°; hydrogen bond O5-H···O3 1.92 Å", "relative_energy_kj_per_mol": 0.00}
{"conformer": "2", "shape": "C1-C2-C4-O5 178°; C2-C4-O5-H28 -1°; C2-C4-C6-O7 77°; C2-C4-C8-C9 -175°; C4-C8-C9-C10 179°; hydrogen bond O5-H···O3 1.95 Å; hydrogen bond N12-H···O11 1.94 Å", "relative_energy_kj_per_mol": 1.16}
{"conformer": "3", "shape": "C1-C2-C4-O5 6°; C2-C4-O5-H28 121°; C2-C4-C6-O7 -125°; C2-C4-C8-C9 178°; C4-C8-C9-C10 -175°; hydrogen bond O5-H···O7 1.99 Å", "relative_energy_kj_per_mol": 3.32}
{"conformer": "4", "shape": "C1-C2-C4-O5 174°; C2-C4-O5-H28 2°; C2-C4-C6-O7 86°; C2-C4-C8-C9 169°; C4-C8-C9-C10 166°; hydrogen bond O5-H···O3 1.96 Å; hydrogen bond N12-H···O11 2.06 Å", "relative_energy_kj_per_mol": 3.85}
{"conformer": "5", "shape": "C1-C2-C4-O5 178°; C2-C4-O5-H28 3°; C2-C4-C6-O7 71°; C2-C4-C8-C9 -173°; C4-C8-C9-C10 175°; hydrogen bond O5-H···O3 1.93 Å", "relative_energy_kj_per_mol": 9.78}

C=C(C)c1ccc(C2CCC2)[nH]1:

{"conformer": "1", "shape": "C1-C2-C4-C5 177°; C6-C7-C8-C9 128°", "relative_energy_kj_per_mol": 0.00}
{"conformer": "2", "shape": "C1-C2-C4-C5 -176°; C6-C7-C8-C9 3°", "relative_energy_kj_per_mol": 1.02}
{"conformer": "3", "shape": "C1-C2-C4-C5 -178°; C6-C7-C8-C9 41°", "relative_energy_kj_per_mol": 1.94}
{"conformer": "4", "shape": "C1-C2-C4-C5 -178°; C6-C7-C8-C9 119°", "relative_energy_kj_per_mol": 4.23}
{"conformer": "5", "shape": "C1-C2-C4-C5 179°; C6-C7-C8-C9 90°", "relative_energy_kj_per_mol": 4.29}

N#C[C@@H](CO)C(=O)NCC1CC1:

{"conformer": "1", "shape": "C2-C3-C4-O5 -166°; C3-C4-O5-H16 -54°; C2-C3-C6-O7 -166°; C3-C6-N8-C9 -179°; C6-N8-C9-C10 94°; hydrogen bond O5-H···O7 1.96 Å", "relative_energy_kj_per_mol": 0.00}
{"conformer": "2", "shape": "C2-C3-C4-O5 -166°; C3-C4-O5-H16 -52°; C2-C3-C6-O7 -170°; C3-C6-N8-C9 178°; C6-N8-C9-C10 -95°; hydrogen bond O5-H···O7 1.95 Å", "relative_energy_kj_per_mol": 0.46}
{"conformer": "3", "shape": "C2-C3-C4-O5 -166°; C3-C4-O5-H16 -53°; C2-C3-C6-O7 -169°; C3-C6-N8-C9 176°; C6-N8-C9-C10 -107°; hydrogen bond O5-H···O7 1.95 Å", "relative_energy_kj_per_mol": 1.51}
{"conformer": "4", "shape": "C2-C3-C4-O5 -166°; C3-C4-O5-H16 -53°; C2-C3-C6-O7 -168°; C3-C6-N8-C9 -178°; C6-N8-C9-C10 141°; hydrogen bond O5-H···O7 1.95 Å", "relative_energy_kj_per_mol": 3.16}
{"conformer": "5", "shape": "C2-C3-C4-O5 55°; C3-C4-O5-H16 -69°; C2-C3-C6-O7 91°; C3-C6-N8-C9 174°; C6-N8-C9-C10 -85°; hydrogen bond N8-H···O5 2.04 Å", "relative_energy_kj_per_mol": 12.77}

CC(=O)NCC(=N)C(=O)O:

{"conformer": "1", "shape": "C1-C2-N4-C5 176°; C2-N4-C5-C6 -76°; N4-C5-C6-N7 103°; C5-C6-C8-O9 0°; C6-C8-O10-H18 -1°; hydrogen bond O10-H···N7 2.00 Å", "relative_energy_kj_per_mol": 0.00}
{"conformer": "2", "shape": "C1-C2-N4-C5 174°; C2-N4-C5-C6 87°; N4-C5-C6-N7 -5°; C5-C6-C8-O9 -3°; C6-C8-O10-H18 0°; hydrogen bond O10-H···N7 2.01 Å", "relative_energy_kj_per_mol": 4.29}
{"conformer": "3", "shape": "C1-C2-N4-C5 177°; C2-N4-C5-C6 93°; N4-C5-C6-N7 95°; C5-C6-C8-O9 -170°; C6-C8-O10-H18 12°; hydrogen bond N7-H···O9 2.21 Å; hydrogen bond O10-H···O3 1.68 Å", "relative_energy_kj_per_mol": 4.83}
{"conformer": "4", "shape": "C1-C2-N4-C5 180°; C2-N4-C5-C6 -180°; N4-C5-C6-N7 0°; C5-C6-C8-O9 -180°; C6-C8-O10-H18 180°", "relative_energy_kj_per_mol": 5.94}
{"conformer": "5", "shape": "C1-C2-N4-C5 -180°; C2-N4-C5-C6 180°; N4-C5-C6-N7 0°; C5-C6-C8-O9 0°; C6-C8-O10-H18 180°", "relative_energy_kj_per_mol": 8.86}